# Reaction enthalpies from bond strengths (computed, gas phase, 298.15 K, bond dissociation enthalpies in kJ/mol, from a machine-learned potential, ±2 kJ/mol)

C=Cc1cnc(C2CC2)nc1 + hydrogen, [H][H] → C=Cc1cncnc1 + cyclopropane, C1CC1; broken C-C in C=Cc1cnc(C2CC2)nc1 477.6, H-H in hydrogen, [H][H] 435.4; formed C-H in C=Cc1cncnc1 457.5, C-H in cyclopropane, C1CC1 454.7; ΔH 913.0 - 912.2 = 0.8 kJ/mol

C=Cc1cnc(CN)nc1 + hydrogen chloride, Cl → NCl + C=Cc1cnc(C)nc1; broken N-C in C=Cc1cnc(CN)nc1 313.0, Cl-H in hydrogen chloride, Cl 431.1; formed N-Cl in NCl 256.4, C-H in C=Cc1cnc(C)nc1 380.9; ΔH 744.1 - 637.3 = 106.8 kJ/mol

C=Cc1cnc(Cl)nc1 + hydrogen sulfide, S → Sc1cnc(Cl)nc1 + ethylene, C=C; broken C-C in C=Cc1cnc(Cl)nc1 495.3, S-H in hydrogen sulfide, S 380.5; formed C-S in Sc1cnc(Cl)nc1 371.7, C-H in ethylene, C=C 462.1; ΔH 875.8 - 833.8 = 42.0 kJ/mol

C=Cc1cnc(O)nc1 + hydrogen bromide, Br → C=CBr + Oc1ncccn1; broken C-C in C=Cc1cnc(O)nc1 496.5, Br-H in hydrogen bromide, Br 364.7; formed C-Br in C=CBr 333.9, C-H in Oc1ncccn1 485.5; ΔH 861.2 - 819.4 = 41.8 kJ/mol